# Bond dissociation enthalpies (computed, isolated molecules, 298.15 K, some bonds left out, machine-learned potential, ±1.9 kJ/mol)

## C#CC=CCOCC=C

bond,radicals formed,bond dissociation enthalpy (kJ/mol)
C-C,[C]#C + [CH]=CCOCC=C,581.2
C-C,[CH]=CC#C + [CH2]OCC=C,419.0
C-O,C#CC=C[CH2] + C=CC[O],280.2
C-O,C#CC=CC[O] + [CH2]C=C (allyl radical),297.5
C-C,C#CC=CCO[CH2] + [CH]=C (vinyl radical),407.4
C-H,[C]#CC=CCOCC=C + [H] (hydrogen atom),544.5
C-H,C#C[C]=CCOCC=C + [H] (hydrogen atom),425.1
C-H,C#CC=[C]COCC=C + [H] (hydrogen atom),464.3
C-H,C#CC=C[CH]OCC=C + [H] (hydrogen atom),319.8
C-H,C#CC=CCO[CH]C=C + [H] (hydrogen atom),340.8
C-H,C#CC=CCOC[C]=C + [H] (hydrogen atom),457.0
C-H,[CH]=CCOCC=CC#C + [H] (hydrogen atom),465.3

## CCC1CCSC1

bond,radicals formed,bond dissociation enthalpy (kJ/mol)
C-C,[CH3] (methyl radical) + [CH2]C1CCSC1,374.5
C-C,[CH2]C (ethyl radical) + [CH]1CCSC1,364.9
C-H,[CH2]CC1CCSC1 + [H] (hydrogen atom),423.8
C-H,C[CH]C1CCSC1 + [H] (hydrogen atom),413.1
C-H,CC[C]1CCSC1 + [H] (hydrogen atom),406.0
C-H,CCC1[CH]CSC1 + [H] (hydrogen atom),412.5
C-H,CCC1C[CH]SC1 + [H] (hydrogen atom),381.7
C-H,CCC1[CH]SCC1 + [H] (hydrogen atom),381.9

## Nc1ncn(C=NO)n1

bond,radicals formed,bond dissociation enthalpy (kJ/mol)
C-N,[NH2] (amino radical) + ON=Cn1cn[c]n1,481.1
C-N,NC1=N[N]C=N1 + [CH]=NO,367.3
N-O,[N]=Cn1cnc(N)n1 + [OH] (hydroxyl radical),272.1
N-H,[NH]c1ncn(C=NO)n1 + [H] (hydrogen atom),403.5
C-H,Nc1n[c]n(C=NO)n1 + [H] (hydrogen atom),497.3
C-H,Nc1ncn([C]=NO)n1 + [H] (hydrogen atom),462.6
O-H,Nc1ncn(C=N[O])n1 + [H] (hydrogen atom),364.1

## CC(C=O)c1ccco1

bond,radicals formed,bond dissociation enthalpy (kJ/mol)
C-C,[CH3] (methyl radical) + O=C[CH]c1ccco1,281.7
C-C,C[CH]c1ccco1 + [CH]=O (formyl radical),280.8
C-C,C[CH]C=O + [c]1ccco1,420.6
C-H,[CH2]C(C=O)c1ccco1 + [H] (hydrogen atom),428.3
C-H,C[C](C=O)c1ccco1 + [H] (hydrogen atom),318.6
C-H,CC([C]=O)c1ccco1 + [H] (hydrogen atom),377.8
C-H,CC(C=O)c1[c]cco1 + [H] (hydrogen atom),502.1
C-H,CC(C=O)c1c[c]co1 + [H] (hydrogen atom),502.0
C-H,CC(C=O)c1cc[c]o1 + [H] (hydrogen atom),501.9

## CC(=O)c1ccno1

bond,radicals formed,bond dissociation enthalpy (kJ/mol)
C-C,[CH3] (methyl radical) + O=[C]c1ccno1,371.7
C-C,C[C]=O (acetyl radical) + [c]1ccno1,432.3
C-H,[CH2]C(=O)c1ccno1 + [H] (hydrogen atom),401.0
C-H,CC(=O)c1[c]cno1 + [H] (hydrogen atom),512.8
C-H,CC(=O)c1c[c]no1 + [H] (hydrogen atom),491.9

## NC(=S)CCl

bond,radicals formed,bond dissociation enthalpy (kJ/mol)
C-N,[NH2] (amino radical) + S=[C]CCl,425.2
C-C,N[C]=S + [CH2]Cl,348.9
C-Cl,[CH2]C(N)=S + [Cl] (chlorine atom),312.5
N-H,[NH]C(=S)CCl + [H] (hydrogen atom),409.9
C-H,NC(=S)[CH]Cl + [H] (hydrogen atom),363.3

## CS(=O)C=[O+][O-]

bond,radicals formed,bond dissociation enthalpy (kJ/mol)
C-S,[CH3] (methyl radical) + O=[S]C=[O+][O-],194.7
C-H,[CH2]S(=O)C=[O+][O-] + [H] (hydrogen atom),422.2
C-H,CS(=O)[C]=[O+][O-] + [H] (hydrogen atom),433.7